## Bond strengths, calculated (gas phase, 298.15 K, ±0.5 kcal/mol)

### COC(=O)OCB(O)O

bond	radicals formed	bond dissociation enthalpy (kcal/mol)
C-O	COC([O])=O + [CH2]B(O)O	84.8
C-O	[CH3] + [O]C(=O)OCB(O)O	88.0
C-H	COC(=O)O[CH]B(O)O + [H]	92.0
C-H	[CH2]OC(=O)OCB(O)O + [H]	99.9
C-O	CO[C]=O + [O]CB(O)O	99.9
C-B	[CH2]OC(=O)OC + O[B]O	103.2
C-O	C[O] + O=[C]OCB(O)O	103.7
O-H	COC(=O)OCB([O])O + [H]	117.4
B-O	COC(=O)OC[B]O + [OH]	150.8

### COC(=O)OCBr

bond	radicals formed	bond dissociation enthalpy (kcal/mol)
C-Br	[CH2]OC(=O)OC + [Br]	68.3
C-O	COC([O])=O + [CH2]Br	86.9
C-O	[CH3] + [O]C(=O)OCBr	89.8
C-O	CO[C]=O + [O]CBr	98.7
C-H	COC(=O)O[CH]Br + [H]	100.0
C-H	[CH2]OC(=O)OCBr + [H]	100.4
C-O	C[O] + O=[C]OCBr	103.5